Calculated conformers (isolated molecules, atoms numbered as in the SMILES, hydrogens last, from a machine-learned potential, ±0.4 kJ/mol)

FC(F)(F)[C@]12CCCC[C@H]1NCN2

conformer: shape, ΔE (kJ/mol)
1: F1-C2-C5-C6 63°; C2 on C5 equatorial; N13 on C5 axial; N11 on C10 equatorial, 0.00
2: F1-C2-C5-C6 63°; C2 on C5 axial; N13 on C5 equatorial; N11 on C10 axial, 4.85
3: F1-C2-C5-C6 -59°, 8.96
4: F1-C2-C5-C6 180°, 11.38

FC(F)(F)[C@]12CCCO[C@]13CCSC[C@H]3CCC2

1: F1-C2-C5-C6 172°; C2 on C5 equatorial; C18 on C5 axial; C11 on C10 axial; C15 on C10 equatorial; C2 on C5 axial; C6 on C5 equatorial; O9 on C10 axial; C11 on C10 equatorial; C14 on C15 equatorial; O9 on C10 axial; C5 on C10 equatorial; C16 on C15 equatorial, 0.00
2: F1-C2-C5-C6 179°, 21.78
3: F1-C2-C5-C6 -64°, 29.33

FC(F)(F)[C@]12CCCO[C@]13CCSC[C@@H]3CCC2

1: F1-C2-C5-C6 54°; C2 on C5 equatorial; C18 on C5 axial; C11 on C10 axial; C15 on C10 equatorial; C2 on C5 axial; C6 on C5 equatorial; O9 on C10 axial; C11 on C10 equatorial; C14 on C15 axial; O9 on C10 equatorial; C5 on C10 axial; C16 on C15 equatorial, 0.00
2: F1-C2-C5-C6 -69°, 8.98
3: F1-C2-C5-C6 174°, 10.66
4: F1-C2-C5-C6 53°, 26.83

FC(F)(F)[C@]12CCCO[C@@]13CCSC[C@H]3CCC2

1: F1-C2-C5-C6 54°, 0.00
2: F1-C2-C5-C6 76°, 7.48
3: F1-C2-C5-C6 113°, 13.19

FC(F)(F)[C@]12CCCO[C@H]1C2

1: F1-C2-C5-C6 -179°, 0.00
2: F1-C2-C5-C6 59°, 5.39
3: F1-C2-C5-C6 175°, 17.95

FC(F)(F)[C@]12CCCOC[C@H]1CCN2

1: F1-C2-C5-C6 -51°, 0.00
2: F1-C2-C5-C6 57°, 0.90
3: F1-C2-C5-C6 -51°, 7.72
4: F1-C2-C5-C6 -55°, 11.25
5: F1-C2-C5-C6 69°, 18.64